## Geometry, calculated (isolated molecules, Å, at the energy minimum)

21
C6H11F2OP
C 1.1374 -2.0947 0.3362
F -0.3477 -2.5475 2.1025
H -2.2448 1.5247 1.0511
H -0.4347 -3.6136 0.4288
C -1.5910 2.2319 0.5444
H 1.0619 2.3284 -2.1473
O -0.5070 -1.6157 -1.2710
C 0.3009 0.2503 -0.0198
H 1.0139 3.0303 -0.5178
C 0.2885 -1.0571 -0.3224
P -0.7856 1.4029 -0.8789
H -0.8551 2.6082 1.2559
H 0.9699 0.5826 0.7658
H 1.8145 -1.6381 1.0542
H -2.1959 3.0637 0.1849
H -1.0431 -0.9080 -1.6608
H -0.1365 3.5655 -1.7589
C 0.4075 2.7077 -1.3649
F 1.1221 -4.0778 1.5803
C 0.3042 -3.1246 1.0591
H 1.7205 -2.6193 -0.4216
SMILES: CP(C)/C=C(\O)CC(F)F